Calculated tautomeric equilibria (gas phase, 298.15 K, ±0.018 eV)

| tautomer A | tautomer B | ΔH (A to B) (eV) | ΔG (A to B) (eV) | B at equilibrium (%) |
| --- | --- | --- | --- | --- |
| C=CN(C)CCC(C)=O | C=CN(C)CC=C(C)O | 0.292 | 0.341 | <1 |
| C=CN(C)CCC(C)=O | C=CN(C)CCC(=C)O | 0.459 | 0.513 | <1 |